**Computed dissociation curves (isolated molecules, molecules kept rigid in the shapes that they have in contact, zero with the same shapes far apart, machine-learned potential, ±0.1 kcal/mol)**

NC(=O)NCCl and C=C, Cl···C:

distance (Å)  energy (kcal/mol)
3.49          -3.5
3.69          -4.4
3.89          -4.6
4.09          -4.5
4.29          -4.1
4.59          -3.5
4.89          -2.9
5.39          -2.0
5.89          -1.3
6.89          -0.5
7.89          -0.2
9.89          0.0

O=c1cccc[nH]1 and C=CC=O, H···O:

distance (Å)  energy (kcal/mol)
1.47          -3.9
1.67          -9.7
1.87          -11.0
2.07          -10.3
2.27          -9.0
2.57          -6.9
2.87          -5.2
3.37          -3.2
3.87          -2.1
4.87          -1.0
5.87          -0.6
7.87          -0.2

C1=CCCC1 and Clc1ccccc1, C···Cl:

distance (Å)  energy (kcal/mol)
3.21          -1.9
3.41          -3.7
3.61          -4.1
3.81          -3.8
4.01          -3.3
4.31          -2.5
4.61          -1.8
5.11          -1.1
5.61          -0.6
6.61          -0.2
7.61          -0.1
9.61          0.0

N#C[C@@H](N)C[SiH3] and CNC, H···N:

distance (Å)  energy (kcal/mol)
1.72          -3.8
1.92          -7.0
2.12          -7.7
2.32          -7.3
2.52          -6.5
2.82          -5.0
3.12          -3.8
3.62          -2.3
4.12          -1.4
5.12          -0.5
6.12          -0.2
8.12          0.0

ClC[C@@H]1CCO1 and C#C, O···C:

distance (Å)  energy (kcal/mol)
2.70          -1.4
2.90          -3.5
3.10          -4.0
3.30          -3.7
3.50          -3.2
3.80          -2.4
4.10          -1.8
4.60          -1.0
5.10          -0.6
6.10          -0.2
7.10          -0.1
9.10          0.0

O and CN(C)C, H···N:

distance (Å)  energy (kcal/mol)
1.50          -2.3
1.70          -6.9
1.90          -7.9
2.10          -7.4
2.30          -6.3
2.60          -4.7
2.90          -3.4
3.40          -2.0
3.90          -1.2
4.90          -0.5
5.90          -0.2
7.90          -0.1